# Calculated electron affinities of radicals (gas phase, 298.15 K, from a machine-learned potential, ±0.02 eV)

{"radical": "C=CC[N]C=CB(O)O", "anion": "C=CC[N-]C=CB(O)O", "electron_affinity_ev": 2.040}
{"radical": "C=CCNC=CB([O])O", "anion": "C=CCNC=CB([O-])O", "electron_affinity_ev": 3.187}
{"radical": "C=CC[N]C=CBr", "anion": "C=CC[N-]C=CBr", "electron_affinity_ev": 1.751}
{"radical": "C=CC[N]C=CC", "anion": "C=CC[N-]C=CC", "electron_affinity_ev": 1.194}
{"radical": "C=CC[N]C=CC#CC", "anion": "C=CC[N-]C=CC#CC", "electron_affinity_ev": 1.596}
{"radical": "C=CC[N]C=CC(=C)C", "anion": "C=CC[N-]C=CC(=C)C", "electron_affinity_ev": 1.531}
{"radical": "C=CC[N]C=CC(=O)O", "anion": "C=CC[N-]C=CC(=O)O", "electron_affinity_ev": 2.461}
{"radical": "C=CCNC=CC([O])=O", "anion": "C=CCNC=CC(=O)[O-]", "electron_affinity_ev": 3.409}
{"radical": "C=CC[N]C=CC1CC1", "anion": "C=CC[N-]C=CC1CC1", "electron_affinity_ev": 1.307}
{"radical": "C=CC[N]C=CC1CO1", "anion": "C=CC[N-]C=CC1CO1", "electron_affinity_ev": 1.627}
{"radical": "C=CC[N]C=CC=O", "anion": "C=CC[N-]C=CC=O", "electron_affinity_ev": 2.559}
{"radical": "C=CC[N]C=CCC#N", "anion": "C=CC[N-]C=CCC#N", "electron_affinity_ev": 1.842}
{"radical": "C=CCNC=C[CH]C#N", "anion": "C=CCNC=C[CH-]C#N", "electron_affinity_ev": 1.299}
{"radical": "C=CC[N]C=CCCO", "anion": "C=CC[N-]C=CCCO", "electron_affinity_ev": 1.535}
{"radical": "C=CCNC=CCC[O]", "anion": "C=CCNC=CCC[O-]", "electron_affinity_ev": 2.473}
{"radical": "C=CC[N]C=CCO", "anion": "C=CC[N-]C=CCO", "electron_affinity_ev": 1.792}
{"radical": "C=CCNC=CC[O]", "anion": "C=CCNC=CC[O-]", "electron_affinity_ev": 2.269}